# Proton affinities of CC(CN)[Si](C)(C)C, calculated (gas phase, 298.15 K, ±1.9 kJ/mol)

ion formed: atom; proton affinity (kJ/mol)
CC(C[NH3+])[Si](C)(C)C: N; 937.6